**Calculated enthalpies of homolysis (isolated molecules, 298.15 K, ±0.02 eV)**

O=[N+]([O-])CC=CCO

| bond | radicals formed | enthalpy of homolysis (eV) |
| --- | --- | --- |
| C-C | [CH2][N+](=O)[O-] + [CH]=CCO | 4.393 |
| C-C | [CH]=CC[N+](=O)[O-] + [CH2]O | 4.288 |
| C-O | [CH2]C=CC[N+](=O)[O-] + [OH] | 3.448 |
| C-H | O=[N+]([O-])[CH]C=CCO + [H] | 3.683 |
| C-H | O=[N+]([O-])C[C]=CCO + [H] | 4.724 |
| C-H | O=[N+]([O-])CC=[C]CO + [H] | 4.686 |
| C-H | O=[N+]([O-])CC=C[CH]O + [H] | 3.376 |
| O-H | [O]CC=CC[N+](=O)[O-] + [H] | 4.603 |
| C-N | O=[N+][O-] + [CH2]C=CCO | 2.012 |

O=[N+]([O-])CC=CF

| bond | radicals formed | enthalpy of homolysis (eV) |
| --- | --- | --- |
| C-C | [CH2][N+](=O)[O-] + [CH]=CF | 4.484 |
| C-F | [CH]=CC[N+](=O)[O-] + [F] | 5.376 |
| C-H | O=[N+]([O-])[CH]C=CF + [H] | 3.629 |
| C-H | O=[N+]([O-])C[C]=CF + [H] | 4.978 |
| C-H | O=[N+]([O-])CC=[C]F + [H] | 4.915 |
| C-N | O=[N+][O-] + [CH2]C=CF | 1.955 |